# Reaction enthalpies from bond strengths, calculated (isolated molecules, 298.15 K, bond dissociation enthalpies in kcal/mol, from a machine-learned potential, ±0.5 kcal/mol)

CC(=N)c1ccco1 + water, O -> 2-hydroxyfuran, Oc1ccco1 + CC=N: ΔH 18.1 kcal/mol
  broken: C-C in CC(=N)c1ccco1 112.4, O-H in water, O 118.6
  formed: C-O in 2-hydroxyfuran, Oc1ccco1 118.0, C-H in CC=N 94.9